# Cup cut from diamond, C49H60, heated, 1.5 ps at each temperature, calculated

temperature (K)	bonds left from before heating	pieces	outcome
300	100%	1	holds its shape
700	100%	1	holds its shape
1100	100%	1	holds its shape
1600	100%	1	holds its shape
2200	100%	1	holds its shape

# Table cut from silver, Ag42

Root-mean-square spreads of the atoms along three axes (Å): as cut 4.7 × 4.1 × 3.3, relaxed 2.7 × 2.4 × 2.2

Energy released: 32.1 eV, error not measured

As cut (Å):
Ag (-6.07, -6.09, -8.12); Ag (-6.09, -6.07, -4.04); Ag (-6.12, -6.07, -0.01); Ag (-6.10, -4.05, -6.11); Ag (-6.05, -4.04, -2.01); Ag (-6.06, 4.07, -6.10); Ag (-6.10, 4.08, -2.04); Ag (-6.10, 4.07, 2.05); Ag (-4.07, -6.08, -6.06); Ag (-4.07, -6.06, -2.05); Ag (-4.06, -6.12, 2.04); Ag (-4.09, -4.07, -4.09); Ag (-4.08, -4.10, -0.01); Ag (-4.03, -2.04, 2.03); Ag (-4.03, 2.02, 2.04); Ag (-4.05, 4.09, -4.04); Ag (-4.06, 4.06, 0.03); Ag (-2.01, -4.08, 2.03); Ag (-2.01, 0.01, 2.01); Ag (-2.03, 4.04, 2.02); Ag (-0.02, -6.10, 2.01); Ag (0.03, -2.04, 2.03); Ag (-0.00, 2.04, 2.06); Ag (2.06, -4.05, 2.02); Ag (2.02, -0.00, 2.00); Ag (2.00, 4.07, 2.04); Ag (4.06, -6.07, -6.11); Ag (4.05, -6.07, -2.05); Ag (4.07, -6.11, 2.04); Ag (4.06, -4.11, -4.06); Ag (4.07, -3.99, 0.01); Ag (4.07, -2.01, 2.04); Ag (4.06, 2.03, 2.02); Ag (4.07, 4.05, -8.16); Ag (4.06, 4.03, -4.08); Ag (4.07, 4.06, -0.02); Ag (4.04, 6.10, -6.05); Ag (3.98, 6.13, -2.00); Ag (6.09, -6.10, -4.03); Ag (6.08, -6.10, 0.02); Ag (6.07, 4.07, -6.08); Ag (6.06, 4.04, -2.06)

Relaxed (Å):
Ag -2.19 -3.88 -4.99
Ag -3.95 -3.80 -2.86
Ag -3.65 -4.41 -0.15
Ag -3.82 -1.25 -3.90
Ag -4.00 -1.73 -1.11
Ag -2.78 1.24 -4.54
Ag -4.12 0.87 -2.14
Ag -3.91 3.07 -0.49
Ag -1.42 -2.29 -2.97
Ag -1.64 -5.04 -2.14
Ag -1.07 -5.40 0.59
Ag -1.57 -0.16 -1.13
Ag -1.44 -2.80 -0.27
Ag -3.44 -2.16 1.56
Ag -3.72 0.47 0.61
Ag -0.36 0.38 -3.53
Ag -1.86 2.52 -2.23
Ag -0.97 -3.21 2.43
Ag -1.26 -0.43 1.69
Ag -1.52 2.20 0.55
Ag 0.97 -1.91 0.83
Ag 0.78 -1.26 3.45
Ag 0.75 0.76 0.06
Ag 3.09 -2.60 2.52
Ag 2.75 0.08 1.90
Ag 0.51 3.31 -1.07
Ag 0.32 -4.26 -3.92
Ag 0.83 -4.19 -1.15
Ag 1.40 -4.54 1.54
Ag 1.00 -1.43 -1.88
Ag 3.34 -0.33 -0.75
Ag 5.07 -1.36 1.08
Ag 2.95 2.33 0.11
Ag -1.57 -1.21 -5.56
Ag 1.95 0.94 -5.09
Ag 2.05 1.47 -2.39
Ag -0.54 1.30 -6.12
Ag 0.27 2.99 -3.94
Ag 2.75 -3.31 -2.99
Ag 3.25 -3.06 -0.25
Ag 1.08 -1.73 -4.75
Ag 3.39 -0.72 -3.47

# Tree cut from zinc oxide, Zn10O10

Root-mean-square spreads of the atoms along three axes (Å): as cut 2.6 × 1.8 × 1.4, relaxed 3.4 × 2.0 × 0.9

Energy released: 13.7 eV, ±2%